Calculated positions (Å) and forces (kJ/mol/Å, ±0.9), distorted molecules. Atoms in the order of the SMILES, hydrogens last

## C=C[C@@H](OC=N)c1ccc(N)cc1

Energy above the relaxed shape: 867.2 kJ/mol

C1: at (-1.026, 2.846, 1.877); force (566.6, 790.6, 679.5)
C2: at (-1.272, 2.231, 0.864); force (-95.1, -611.8, -612.2)
C3: at (-0.213, 1.569, 0.056); force (-176.9, -102.2, -834.5)
O4: at (1.136, 2.012, 0.184); force (-633.0, -34.9, 934.2)
C5: at (1.986, 2.136, -0.620); force (522.9, -127.6, -1239.6)
N6: at (1.653, 1.765, -1.954); force (253.0, 117.2, 323.1)
C7: at (-0.409, -0.054, -0.164); force (194.9, 652.6, 828.0)
C8: at (-0.280, -0.591, 1.105); force (-23.2, -505.9, -206.2)
C9: at (-0.247, -2.135, 1.049); force (59.4, 1419.5, 2272.3)
C10: at (-0.309, -2.609, 0.037); force (-81.6, -1457.6, -2134.8)
N11: at (-0.422, -4.091, 0.028); force (155.6, -265.8, -138.6)
C12: at (-0.315, -2.080, -1.324); force (40.3, 234.9, 358.9)
C13: at (-0.240, -0.693, -1.277); force (-125.0, -329.5, -657.7)
H14: at (-1.697, 3.462, 2.451); force (-26.6, -47.7, 33.1)
H15: at (0.149, 3.278, 1.893); force (-297.0, -130.4, 66.0)
H16: at (-2.268, 1.855, 0.702); force (-20.8, -5.8, -68.6)
H17: at (-0.435, 1.857, -1.277); force (39.1, -18.3, 362.4)
H18: at (3.037, 2.451, -0.338); force (-144.5, -18.7, 6.4)
H19: at (2.478, 1.831, -2.614); force (-91.5, 26.3, 131.6)
H20: at (-0.129, -0.147, 2.050); force (-21.2, 91.9, 51.1)
H21: at (-0.324, -2.591, 2.097); force (39.1, 17.1, -188.2)
H22: at (-0.051, -4.560, -0.947); force (-100.3, 151.8, 341.2)
H23: at (-0.018, -4.660, 0.899); force (-89.8, 200.8, -260.8)
H24: at (-0.412, -2.659, -2.191); force (7.5, -66.6, -82.1)
H25: at (-0.357, -0.183, -2.237); force (48.0, 20.2, 35.7)

## C=C[C@@H](N/C=C\NC(C)=O)[Si](C)(C)C

Energy above the relaxed shape: 454.3 kJ/mol

C1: at (3.303, -0.534, -0.129); force (226.5, 816.3, -293.7)
C2: at (2.476, -1.441, 0.081); force (-474.7, -112.0, 295.0)
C3: at (1.122, -1.239, 0.718); force (40.6, 9.3, 29.7)
N4: at (0.940, 0.182, 1.113); force (17.9, -179.4, 90.0)
C5: at (-0.186, 0.245, 1.954); force (-464.0, 666.1, -82.9)
C6: at (-1.020, 1.470, 1.775); force (273.6, -360.4, -26.3)
N7: at (-0.641, 2.380, 0.732); force (-190.5, -141.3, 370.7)
C8: at (-1.362, 3.485, 0.527); force (-462.2, -69.0, 53.6)
C9: at (-0.944, 4.291, -0.552); force (112.1, 627.3, -242.6)
O10: at (-2.526, 3.698, 1.008); force (316.8, -69.5, -13.9)
Si11: at (-0.138, -1.765, -0.504); force (-331.7, -42.9, -27.5)
C12: at (0.415, -3.281, -1.310); force (-98.9, -273.8, -419.5)
C13: at (-0.395, -0.496, -1.751); force (9.8, 369.2, -204.7)
C14: at (-1.891, -2.175, 0.254); force (210.3, -156.7, 39.0)
H15: at (4.252, -0.679, -0.615); force (29.6, -15.5, 25.9)
H16: at (2.882, 0.666, -0.253); force (136.3, -334.0, 77.3)
H17: at (2.769, -2.390, 0.103); force (112.5, -380.8, -34.8)
H18: at (0.935, -1.947, 1.582); force (72.8, 60.3, -50.7)
H19: at (1.732, 0.402, 1.708); force (40.2, 17.2, -16.4)
H20: at (-0.666, -0.364, 2.694); force (83.3, -115.5, 21.8)
H21: at (-1.941, 1.646, 2.359); force (76.9, 13.7, -62.7)
H22: at (0.172, 2.102, 0.272); force (137.8, -2.9, -98.4)
H23: at (-1.779, 4.544, -1.336); force (126.2, -29.1, 195.6)
H24: at (-0.469, 5.398, -0.070); force (-174.7, -276.2, -126.9)
H25: at (-0.105, 4.044, -1.166); force (64.5, -99.6, -3.6)
H26: at (0.559, -4.067, -0.611); force (35.4, -79.9, 75.1)
H27: at (1.288, -3.290, -2.014); force (-34.6, 43.8, 93.9)
H28: at (-0.398, -3.858, -2.137); force (162.7, 194.6, 244.2)
H29: at (-0.933, 0.529, -1.330); force (114.3, -260.4, -112.2)
H30: at (-0.825, -0.792, -2.784); force (17.8, 29.8, 188.8)
H31: at (0.652, -0.156, -2.069); force (-106.2, -14.9, 46.3)
H32: at (-2.616, -2.524, -0.491); force (44.3, -45.1, 17.4)
H33: at (-2.334, -1.337, 0.685); force (-54.0, 156.7, 78.9)
H34: at (-1.685, -2.899, 1.119); force (-70.7, 54.3, -126.5)

## C=C[C@@H](CC#N)OC/C=C/C#N

Energy above the relaxed shape: 54.0 kJ/mol

C1: at (1.338, -0.829, 2.547); force (310.5, -168.6, 107.1)
C2: at (1.294, -0.156, 1.400); force (23.5, -9.3, 1.7)
C3: at (0.083, 0.586, 0.922); force (-3.4, 1.1, 5.2)
C4: at (0.333, 2.091, 0.835); force (-0.5, -0.8, 1.0)
C5: at (0.608, 2.668, 2.149); force (-1.0, -2.4, -5.5)
N6: at (0.812, 3.103, 3.199); force (0.6, 2.2, 5.3)
O7: at (-0.275, 0.210, -0.398); force (0.7, -0.5, 0.8)
C8: at (-0.785, -1.101, -0.473); force (0.9, -2.0, 0.0)
C9: at (-1.080, -1.452, -1.889); force (-0.7, -0.9, 0.4)
C10: at (-0.852, -0.633, -2.919); force (0.8, 2.9, 0.0)
C11: at (-1.147, -1.019, -4.263); force (-0.1, -0.6, -1.2)
N12: at (-1.378, -1.317, -5.358); force (-0.2, -0.1, 0.5)
H13: at (2.419, -1.426, 2.940); force (-341.0, 187.6, -123.4)
H14: at (0.475, -0.884, 3.197); force (10.9, -9.4, 10.6)
H15: at (2.164, -0.098, 0.755); force (-0.8, 0.7, -0.9)
H16: at (-0.754, 0.398, 1.604); force (-0.9, 0.2, -0.4)
H17: at (1.178, 2.280, 0.174); force (1.3, 0.3, -0.7)
H18: at (-0.544, 2.574, 0.407); force (0.1, -0.2, -0.3)
H19: at (-0.070, -1.822, -0.062); force (-0.3, 0.5, -0.2)
H20: at (-1.703, -1.185, 0.123); force (-0.1, 0.0, 0.1)
H21: at (-1.498, -2.436, -2.060); force (0.4, 0.9, 0.2)
H22: at (-0.435, 0.352, -2.765); force (-0.6, -1.4, -0.1)

## CN(C)CC[C@@H](Cl)CC(=O)O

Energy above the relaxed shape: 906.4 kJ/mol

C1: at (-2.108, 0.427, -0.825); force (680.1, 195.9, -463.3)
N2: at (-1.009, -0.269, -0.060); force (-753.1, -722.5, -889.7)
C3: at (-1.798, -1.655, -0.005); force (1856.5, -105.4, -413.0)
C4: at (-0.766, 0.254, 1.101); force (355.5, -75.8, 286.1)
C5: at (0.220, 1.238, 0.863); force (576.9, 298.2, -199.0)
C6: at (1.729, 0.575, 0.763); force (56.6, 305.2, 303.4)
Cl7: at (2.029, -0.029, 2.736); force (-22.8, 52.6, -177.9)
C8: at (2.241, -0.642, -0.080); force (-672.9, 321.8, 12.5)
C9: at (2.032, 0.049, -1.451); force (-878.1, -819.1, 795.6)
O10: at (2.838, 0.504, -1.992); force (1217.7, 728.4, -785.0)
O11: at (0.846, -0.100, -1.934); force (-503.1, 0.9, -77.9)
H12: at (-1.454, 1.321, -1.053); force (-136.9, 20.4, -26.7)
H13: at (-2.254, 0.090, -1.900); force (51.4, -58.3, 139.0)
H14: at (-2.984, 0.833, -0.617); force (-399.7, 89.7, 285.8)
H15: at (-0.905, -2.348, 0.417); force (-265.0, 95.9, -41.2)
H16: at (-2.546, -1.641, 0.388); force (-1384.4, 109.2, 975.7)
H17: at (-2.181, -2.132, -0.825); force (55.8, -38.1, -355.2)
H18: at (-0.320, -0.475, 1.757); force (-18.3, -27.9, 68.8)
H19: at (-1.559, 0.681, 1.448); force (-473.1, 218.6, 299.4)
H20: at (0.223, 1.895, -0.214); force (-60.3, -157.7, 300.8)
H21: at (0.293, 1.876, 1.753); force (21.5, 36.8, -62.5)
H22: at (2.461, 1.546, 0.777); force (-144.2, -255.6, -24.3)
H23: at (3.110, -0.729, 0.383); force (408.0, -126.3, 86.1)
H24: at (1.414, -1.323, 0.181); force (98.8, -64.1, -49.7)
H25: at (-0.099, -0.199, -1.347); force (333.0, -22.9, 12.7)